# Reaction enthalpies from bond strengths, calculated (isolated molecules, 298.15 K, bond dissociation enthalpies in kJ/mol, machine-learned potential, ±2 kJ/mol)

COC(=O)CN=C(CC1CC1)OC + O -> COC(=O)CN=C(O)CC1CC1 + CO: ΔH 12.6 kJ/mol
  broken: C-O in COC(=O)CN=C(CC1CC1)OC 407.9, O-H in O 496.4
  formed: C-O in COC(=O)CN=C(O)CC1CC1 453.6, O-H in CO 438.1

COC(=O)CN=C(CN)OC + CCl -> COC(C)=O + COC(CN)=NCCl: ΔH -9.3 kJ/mol
  broken: C-C in COC(=O)CN=C(CN)OC 350.1, C-Cl in CCl 349.7
  formed: C-C in COC(C)=O 395.3, C-Cl in COC(CN)=NCCl 313.8

COC(C)=NCC(C)(C)C + OO -> COC(C)=NCC(C)(C)O + CO: ΔH -219.8 kJ/mol
  broken: C-C in COC(C)=NCC(C)(C)C 372.5, O-O in OO 209.5
  formed: C-O in COC(C)=NCC(C)(C)O 417.7, C-O in CO 384.1